# Computed tautomeric equilibria (gas phase, 298.15 K, ±0.5 kcal/mol)

tautomer A      tautomer B         ΔH (A to B) (kcal/mol)  ΔG (A to B) (kcal/mol)
CCNc1cccc(S)c1  CCN=C1C=CCC(S)=C1  21.9                    22.1
CCNc1cccc(S)c1  CCN=C1C=C(S)C=CC1  23.2                    23.3
CCNc1cccc(S)c1  CCN=C1C=CC=C(S)C1  22.9                    23.0
CCNc1cccc(S)c1  CCNC1=CC=CC(=S)C1  19.5                    19.4